Conformers, computed (isolated molecules, atoms numbered as in the SMILES, hydrogens last, ±0.1 kcal/mol):

COCCC=C=CC1CCC1:

conformer: shape, ΔE (kcal/mol)
1: C1-O2-C3-C4 -178°; O2-C3-C4-C5 62°; C3-C4-C5-C6 113°; C6-C7-C8-C9 -105°, 0.00
2: C1-O2-C3-C4 177°; O2-C3-C4-C5 -64°; C3-C4-C5-C6 -117°; C6-C7-C8-C9 -109°, 0.03
3: C1-O2-C3-C4 180°; O2-C3-C4-C5 176°; C3-C4-C5-C6 115°; C6-C7-C8-C9 -128°, 0.37
4: C1-O2-C3-C4 -180°; O2-C3-C4-C5 65°; C3-C4-C5-C6 -122°; C6-C7-C8-C9 127°, 0.98
5: C1-O2-C3-C4 177°; O2-C3-C4-C5 -63°; C3-C4-C5-C6 -119°; C6-C7-C8-C9 65°, 2.12

N#CCC1=C[C@H]1Br:

1: C2-C3-C4-C5 8°, 0.00
2: C2-C3-C4-C5 131°, 0.69
3: C2-C3-C4-C5 -117°, 2.09